Bonds broken and formed (calculated, isolated molecules, 298.15 K, bond dissociation enthalpies in kcal/mol, ±0.6 kcal/mol):

CC(=O)OCS(=O)(=O)NCC=O + Br (hydrogen bromide) → CBr (bromomethane) + O=CCNS(=O)(=O)COC=O: ΔH 14.0 kcal/mol
  broken: C-C in CC(=O)OCS(=O)(=O)NCC=O 98.3, Br-H in Br (hydrogen bromide) 87.2
  formed: C-Br in CBr (bromomethane) 70.2, C-H in O=CCNS(=O)(=O)COC=O 101.3